Tautomeric equilibria (calculated, gas phase, 298.15 K, from a machine-learned potential, ±0.2 kcal/mol)

tautomer A: tautomer B | ΔH (A to B) (kcal/mol) | ΔG (A to B) (kcal/mol) | B at equilibrium (%)
O=NCCF: ON=CCF | -14.5 | -14.2 | >99